Proton affinity by substituent, calculated (isolated molecules, 298.15 K, ±0.5 kcal/mol)

substituent: molecule, product, proton affinity (kcal/mol)
- cyano: N#CC(=O)CC(=O)C(F)F, N#CC(=[OH+])CC(=O)C(F)F, 176.5
- methylsulfonyl: CS(=O)(=O)C(=O)CC(=O)C(F)F, CS(=O)(=O)C(=[OH+])CC(=O)C(F)F, 181.9
- formyl: O=CC(=O)CC(=O)C(F)F, O=CC(=[OH+])CC(=O)C(F)F, 184.0
- H: O=CCC(=O)C(F)F, O=C(CC=[OH+])C(F)F, 188.6
- methyl: CC(=O)CC(=O)C(F)F, CC(=[OH+])CC(=O)C(F)F, 197.6
- ethyl: CCC(=O)CC(=O)C(F)F, CCC(=[OH+])CC(=O)C(F)F, 199.3
- vinyl: C=CC(=O)CC(=O)C(F)F, C=CC(=[OH+])CC(=O)C(F)F, 201.0
- 4-(trifluoromethyl)phenyl: O=C(CC(=O)C(F)F)c1ccc(C(F)(F)F)cc1, O=C(CC(=[OH+])c1ccc(C(F)(F)F)cc1)C(F)F, 201.1
- 2-hydroxyethyl: O=C(CCO)CC(=O)C(F)F, O=C(CC(=[OH+])CCO)C(F)F, 202.5